Computed positions (Å) and forces (eV/Å, ±0.009), a distorted molecule. Atoms in the order of the SMILES, hydrogens last

## NC[C@H](Cc1ccc([N+](=O)[O-])cc1)[N+](=O)[O-]

Energy above the relaxed shape: 4.688 eV

atom	x (Å)	y (Å)	z (Å)	Fx (eV/Å)	Fy (eV/Å)	Fz (eV/Å)
N1	1.452	-0.796	-2.324	0.441	0.771	2.284
C2	1.487	-1.562	-1.035	3.687	7.590	-1.358
C3	1.989	-0.517	0.051	-1.804	-1.699	-2.487
C4	1.304	0.787	-0.101	3.232	2.729	5.063
C5	-0.055	0.711	0.233	-7.822	1.633	3.044
C6	-1.117	0.734	-0.752	3.545	-0.587	2.296
C7	-2.418	0.550	-0.421	-0.764	0.215	2.238
C8	-2.837	0.465	0.909	2.520	-1.123	-0.141
N9	-4.172	0.210	1.156	-5.894	1.458	3.126
O10	-5.003	0.120	0.216	1.828	-0.348	1.459
O11	-4.639	0.358	2.437	2.239	-0.958	-4.376
C12	-1.913	0.418	1.985	-1.186	1.726	-2.049
C13	-0.665	0.846	1.708	6.319	-2.422	-1.454
N14	3.369	-0.309	-0.110	6.765	1.230	2.294
O15	3.952	0.184	0.926	-1.695	-0.830	-1.836
O16	4.092	-0.586	-1.097	-2.396	0.041	0.635
H17	2.316	-0.550	-2.810	-0.137	-0.723	0.830
H18	0.926	-1.382	-2.844	-1.856	-1.667	-2.919
H19	2.219	-2.219	-0.990	2.504	-4.137	-0.004
H20	0.599	-1.672	-0.643	-4.883	-1.849	0.969
H21	1.783	-0.966	0.993	0.311	-0.023	0.979
H22	1.527	1.336	-0.932	0.343	0.681	-2.671
H23	1.838	1.539	0.756	-1.294	-2.000	-1.841
H24	-0.714	0.752	-1.712	-0.106	-0.004	-1.854
H25	-3.206	0.448	-1.075	-1.221	0.029	-1.866
H26	-2.273	0.354	2.954	-0.575	-0.288	1.658
H27	0.176	0.777	2.574	-2.102	0.557	-2.021